Heats of reaction (calculated, isolated molecules, 298.15 K, from a machine-learned potential, ±0.03 eV)

reaction,type,heat of reaction (eV)
CP(C)C1=NNC(Cl)C1 + hydrogen chloride (Cl) = CP(C)C1=NNCC1 + chlorine (ClCl),reverse of the chlorination of a saturated carbon,1.505
CS(=O)(=O)C1=NNCC1Cl + hydrogen chloride (Cl) = CS(=O)(=O)C1=NNCC1 + chlorine (ClCl),reverse of the chlorination of a saturated carbon,1.168
ClC(Cl)C1=NNCC1 + hydrogen chloride (Cl) = ClCC1=NNCC1 + chlorine (ClCl),reverse of the chlorination of a saturated carbon,1.143